Electron affinities of radicals, computed (isolated molecules, 298.15 K, ±0.6 kcal/mol):

| radical | anion | electron affinity (kcal/mol) |
| --- | --- | --- |
| NC[CH]S(=O)(=O)NCc1ccccc1 | NC[CH-]S(=O)(=O)NCc1ccccc1 | 51.9 |
| NCCS(=O)(=O)[N]Cc1ccccc1 | NCCS(=O)(=O)[N-]Cc1ccccc1 | 72.9 |
| CC1C[C](C2CC2)C(=O)O1 | CC1C[C-](C2CC2)C(=O)O1 | 35.4 |